Proton affinities (calculated, gas phase, 298.15 K, from a machine-learned potential, ±0.5 kcal/mol):

**NC(O)C(=O)OCC(F)(F)F**

ion formed: atom; proton affinity (kcal/mol)
- [NH3+]C(O)C(=O)OCC(F)(F)F: N; 207.4

**CSCCC(C)Cl**

- C[SH+]CCC(C)Cl: S; 200.8